**Calculated dissociation curves (gas phase, molecules kept rigid in the shapes that they have in contact, zero with the same shapes far apart, machine-learned potential, ±0.1 kcal/mol)**

c1ccncc1 and COC, C···O:

distance (Å)	interaction energy (kcal/mol)
2.92	-1.5
3.12	-3.4
3.32	-3.9
3.52	-3.6
3.72	-3.1
4.02	-2.4
4.32	-1.8
4.82	-1.0
5.32	-0.6
6.32	-0.3
7.32	-0.1
9.32	-0.1

C[N+](C)(C)C and Oc1ccccc1, C···C:

distance (Å)	interaction energy (kcal/mol)
3.23	-8.5
3.43	-11.2
3.63	-11.8
3.83	-11.4
4.03	-10.5
4.33	-8.9
4.63	-7.5
5.13	-5.5
5.63	-4.2
6.63	-2.6
7.63	-1.7
9.63	-0.8

[C-]#[N+]CC#CC and CNC, H···N:

distance (Å)	interaction energy (kcal/mol)
1.85	-2.4
2.05	-5.0
2.25	-5.6
2.45	-5.2
2.65	-4.6
2.95	-3.5
3.25	-2.6
3.75	-1.5
4.25	-0.9
5.25	-0.4
6.25	-0.2
8.25	-0.1

C1CCOC1 and O=c1cc[nH]c(=O)[nH]1, O···H:

distance (Å)	interaction energy (kcal/mol)
1.37	-2.2
1.57	-9.0
1.77	-10.5
1.97	-9.7
2.17	-8.3
2.47	-6.0
2.77	-4.2
3.27	-2.3
3.77	-1.3
4.77	-0.4
5.77	-0.2
7.77	0.0

C=CCC(=O)O and c1ccoc1, H···O:

distance (Å)	interaction energy (kcal/mol)
1.47	-1.1
1.67	-6.0
1.87	-7.0
2.07	-6.5
2.27	-5.5
2.57	-4.1
2.87	-2.9
3.37	-1.6
3.87	-1.0
4.87	-0.4
5.87	-0.2
7.87	-0.1

CC(=O)CBr and COC=O, C···O:

distance (Å)	interaction energy (kcal/mol)
2.59	-3.7
2.79	-5.8
2.99	-6.3
3.19	-6.0
3.39	-5.4
3.69	-4.3
3.99	-3.4
4.49	-2.3
4.99	-1.6
5.99	-0.8
6.99	-0.4
8.99	-0.2